Electron affinities of radicals, calculated (gas phase, 298.15 K, from a machine-learned potential, ±0.5 kcal/mol):

{"radical": "[O]C(=O)c1nc(Br)cs1", "anion": "O=C([O-])c1nc(Br)cs1", "electron_affinity_kcal_per_mol": 97.3}
{"radical": "[O]C(=O)c1nc(C(F)(F)F)cs1", "anion": "O=C([O-])c1nc(C(F)(F)F)cs1", "electron_affinity_kcal_per_mol": 99.7}